Computed isomers (gas phase, 298.15 K, from a machine-learned potential, ±0.3 kcal/mol)

**C16H24N2O**

isomer: enthalpy above the lowest of these (kcal/mol)
O=C[C@H]1CCCC[C@H]1CCC[C@H]1CCc2c[nH]nc21: 2.2
O=C[C@H]1CCCC[C@@H]1CCC[C@@H]1CCc2c[nH]nc21: 0.0
O=C[C@H]1CCCC[C@H]1CCC[C@@H]1CCc2c[nH]nc21: 1.6
O=C[C@H]1CCCC[C@@H]1CCC[C@H]1CCc2c[nH]nc21: 0.5

**C15H21N5O4**

NN/C(=N/O)[C@H]1OCCCC[C@H]1NC(=O)c1ccc(C(N)=O)cc1: 0.0
NN/C(=N\O)[C@H]1OCCCC[C@@H]1NC(=O)c1ccc(C(N)=O)cc1: 1.8
NN/C(=N/O)[C@H]1OCCCC[C@@H]1NC(=O)c1ccc(C(N)=O)cc1: 0.9
NN/C(=N\O)[C@H]1OCCCC[C@H]1NC(=O)c1ccc(C(N)=O)cc1: 4.3

**C19H35NOS2**

CC(C)(C)[C@H]1CCO[C@H]1CCC[C@]12CCCNCC[C@H]1SCS2: 0.0
CC(C)(C)[C@H]1CCO[C@H]1CCC[C@@]12CCCNCC[C@@H]1SCS2: 2.9
CC(C)(C)[C@H]1CCO[C@H]1CCC[C@]12CCCNCC[C@@H]1SCS2: 1.9
CC(C)(C)[C@H]1CCO[C@H]1CCC[C@@]12CCCNCC[C@H]1SCS2: 1.2

**C14H11F3S**

FC(F)(F)c1ccc([C@H]2C[C@H]2c2cccs2)cc1: 0.2
FC(F)(F)c1ccc([C@H]2C[C@@H]2c2cccs2)cc1: 0.0